# Geometry, computed (isolated molecules, Å, at the energy minimum)

29
C11H13N3O2
C -1.0673 0.0191 -0.9343
H 0.5735 -1.2635 -1.8241
C -0.0103 -0.9563 -0.9726
C -1.4635 0.0511 0.3602
H 1.5924 -1.0769 2.6230
O -0.7592 -0.8056 1.1342
C 4.0020 0.4665 -0.3468
H -3.4400 2.2081 -1.9955
H 0.5901 -3.0888 1.5397
H 2.8211 -2.2957 2.2592
H -2.1126 2.6806 0.0679
C -1.7316 0.8689 -1.9705
H -1.9368 0.2955 -2.8757
H -3.8096 2.3103 0.4182
C 0.1412 -1.4275 0.2888
H 4.6713 0.6977 -1.1568
C 2.8631 -0.5957 1.0164
N -2.4989 0.7759 0.9233
H -1.0868 1.7010 -2.2642
C -2.8750 1.8929 0.0489
C -3.0468 1.3965 -1.3839
O 2.6739 0.7004 1.2790
N 3.4477 1.4124 0.3534
C 2.1132 -1.5942 1.8199
H 1.6508 -2.8730 0.1467
H -3.7874 0.5950 -1.3798
C 1.1090 -2.3471 0.9311
N 3.6720 -0.8117 0.0248
H -2.2955 1.0643 1.8695

Structure: c1noc(CCc2cc3c(o2)NCCC3)n1